Computed bonds broken and formed (isolated molecules, 298.15 K, bond dissociation enthalpies in kJ/mol, ±2 kJ/mol)

O=CN(CS)CBr + CCl (chloromethane) → CSCN(C=O)CBr + Cl (hydrogen chloride)
Broken: S-H in O=CN(CS)CBr 367, C-Cl in CCl (chloromethane) 350
Formed: S-C in CSCN(C=O)CBr 316, H-Cl in Cl (hydrogen chloride) 431
ΔH = 717 - 747 = -30 kJ/mol

O=CN(CS)CCCl + BrBr (bromine) → O=CN(CS)CBr + ClCBr
Broken: C-C in O=CN(CS)CCCl 345, Br-Br in BrBr (bromine) 192
Formed: C-Br in O=CN(CS)CBr 271, C-Br in ClCBr 270
ΔH = 537 - 541 = -4 kJ/mol

O=CN(Cc1cccs1)C[N+](=O)[O-] + N (ammonia) → NCN(C=O)Cc1cccs1 + O=[NH+][O-]
Broken: C-N in O=CN(Cc1cccs1)C[N+](=O)[O-] 231, N-H in N (ammonia) 449
Formed: C-N in NCN(C=O)Cc1cccs1 347, N-H in O=[NH+][O-] 294
ΔH = 680 - 641 = 39 kJ/mol